Distorted molecules: computed positions (Å) and forces (eV/Å, ±0.009); atoms in the order of the SMILES, hydrogens last

C[S@@](=O)[C@@H]1C[C@H]1/C=C\C#N

Energy above the relaxed shape: 0.219 eV

C1: at (-2.320, 1.682, 0.880); force (-0.797, -1.182, 0.969)
S2: at (-0.594, 2.004, 0.840); force (1.538, -1.106, 1.013)
O3: at (-0.064, 1.789, 2.240); force (-0.525, 0.523, -0.876)
C4: at (-0.134, 0.446, 0.011); force (-0.550, -0.127, -0.635)
C5: at (-0.069, -0.833, 0.818); force (0.392, 0.531, -0.952)
C6: at (1.227, -0.139, 0.339); force (-0.841, 0.264, 0.407)
C7: at (2.103, -0.715, -0.702); force (0.830, 1.144, 1.937)
C8: at (1.769, -1.362, -1.793); force (0.829, -1.372, -1.648)
C9: at (0.446, -1.692, -2.194); force (1.233, 0.509, 0.272)
N10: at (-0.599, -1.933, -2.597); force (-1.513, -0.415, -0.471)
H11: at (-2.812, 2.485, 1.412); force (-0.020, 0.238, 0.041)
H12: at (-2.715, 1.592, -0.115); force (-0.107, 0.093, -0.557)
H13: at (-2.510, 0.725, 1.426); force (0.288, 0.747, -0.382)
H14: at (-0.531, 0.409, -1.023); force (0.473, -0.119, 0.712)
H15: at (-0.383, -1.755, 0.323); force (0.150, 0.412, 0.119)
H16: at (-0.261, -0.756, 1.866); force (-0.025, 0.069, 0.421)
H17: at (1.717, 0.420, 1.148); force (-0.107, -0.398, -0.410)
H18: at (3.171, -0.567, -0.475); force (-0.520, -0.173, -0.394)
H19: at (2.573, -1.768, -2.441); force (-0.725, 0.368, 0.433)

CCC[C@@](O)(OC)P(C)C

Energy above the relaxed shape: 7.768 eV

C1: at (2.040, -2.210, -1.914); force (-10.487, 1.286, 0.467)
C2: at (1.011, -1.046, -1.240); force (-3.577, -10.015, 1.497)
C3: at (0.854, -1.050, 0.315); force (2.188, -2.232, -1.220)
C4: at (-0.078, -0.015, 0.868); force (-0.837, 0.654, -3.902)
O5: at (-0.071, -0.099, 2.178); force (0.732, 0.042, 4.344)
O6: at (0.274, 1.228, 0.296); force (2.679, 1.970, 2.129)
C7: at (1.803, 1.757, 0.868); force (-1.301, -13.788, -1.789)
P8: at (-1.954, -0.259, 0.335); force (2.549, 0.264, -1.995)
C9: at (-1.880, 0.910, -1.108); force (-2.076, -5.389, -5.194)
C10: at (-2.589, 0.992, 1.429); force (-3.824, -3.512, -1.036)
H11: at (2.149, -2.033, -2.872); force (0.500, -0.140, -4.461)
H12: at (2.664, -2.039, -1.315); force (11.053, 2.879, 7.064)
H13: at (1.672, -2.990, -1.328); force (-1.363, -2.681, -1.029)
H14: at (1.138, -0.179, -1.516); force (1.724, 8.689, -3.262)
H15: at (-0.008, -1.400, -1.628); force (1.147, 0.864, 0.334)
H16: at (1.999, -0.931, 0.678); force (-2.796, -0.598, 0.139)
H17: at (0.336, -2.033, 0.493); force (1.300, 0.530, 0.679)
H18: at (-0.673, 0.489, 2.665); force (0.362, -0.238, -0.852)
H19: at (1.853, 1.333, 1.895); force (0.074, 0.177, -0.779)
H20: at (1.745, 2.673, 0.920); force (-0.225, 9.251, -0.622)
H21: at (2.460, 1.032, 0.124); force (-1.171, 2.987, 1.939)
H22: at (-1.371, 1.781, -1.079); force (0.925, 3.009, 0.849)
H23: at (-2.944, 0.883, -1.552); force (1.313, 0.914, 0.900)
H24: at (-1.341, 0.435, -2.189); force (-1.201, 0.687, 3.247)
H25: at (-3.592, 1.125, 0.848); force (1.127, 0.032, 2.130)
H26: at (-2.075, 1.831, 1.407); force (2.434, 4.056, -0.162)
H27: at (-2.542, 0.508, 2.392); force (-1.249, 0.302, 0.591)

C/N=C/C=C\C=O

Energy above the relaxed shape: 0.434 eV

C1: at (-0.214, 0.740, 2.620); force (-0.002, -0.009, -0.032)
N2: at (-0.249, 1.170, 1.237); force (-0.006, 0.071, 0.039)
C3: at (-0.047, 0.270, 0.354); force (0.004, -0.092, -0.005)
C4: at (-0.081, 0.665, -1.050); force (-0.004, 0.056, 0.130)
C5: at (0.087, -0.137, -2.119); force (0.112, -0.602, 0.171)
C6: at (0.345, -1.590, -2.095); force (0.616, -2.702, 4.437)
O7: at (0.511, -2.337, -1.002); force (-0.771, 3.433, -5.115)
H8: at (-0.003, -0.327, 2.737); force (0.003, 0.006, -0.002)
H9: at (0.543, 1.319, 3.146); force (-0.001, 0.000, -0.001)
H10: at (-1.174, 0.970, 3.081); force (0.000, 0.008, -0.001)
H11: at (0.145, -0.773, 0.600); force (0.003, 0.005, -0.039)
H12: at (-0.271, 1.719, -1.208); force (-0.007, 0.010, -0.022)
H13: at (0.024, 0.300, -3.107); force (0.006, -0.052, -0.002)
H14: at (0.396, -2.058, -3.093); force (0.045, -0.131, 0.442)

Fc1ccc(/N=C/C=C/[C@@H]2CO2)cc1

Energy above the relaxed shape: 4.617 eV

F1: at (2.171, -4.563, 2.950); force (0.588, -1.005, 0.955)
C2: at (1.881, -3.410, 2.345); force (0.043, -2.014, 2.966)
C3: at (1.430, -3.549, 1.123); force (-0.583, 11.684, 0.977)
C4: at (1.227, -2.212, 0.468); force (-0.120, -2.079, 1.426)
C5: at (1.442, -1.009, 1.160); force (-2.252, -0.846, -2.099)
N6: at (1.103, 0.267, 0.593); force (-2.760, 1.724, -0.974)
C7: at (-0.097, 0.542, -0.116); force (5.241, -6.809, 3.655)
C8: at (-0.338, 1.710, -0.723); force (-3.053, 1.254, -4.985)
C9: at (-1.336, 1.730, -1.773); force (2.011, -1.423, 4.722)
C10: at (-1.683, 2.965, -2.352); force (-4.568, -0.395, -2.004)
C11: at (-3.145, 3.401, -2.553); force (1.798, -9.198, 0.471)
O12: at (-2.236, 3.059, -3.667); force (-1.043, -1.558, 0.140)
C13: at (1.827, -1.119, 2.497); force (-0.248, 5.130, 0.280)
C14: at (1.950, -2.285, 3.144); force (-0.148, 0.009, -3.344)
H15: at (1.460, -4.268, 0.551); force (0.000, -7.590, -4.984)
H16: at (0.805, -2.289, -0.513); force (0.080, 0.514, -0.541)
H17: at (-0.621, -0.392, -0.395); force (-0.553, 0.676, 0.387)
H18: at (0.444, 2.387, -0.730); force (1.050, 1.875, 0.419)
H19: at (-1.996, 0.863, -1.690); force (-0.075, 0.375, -0.756)
H20: at (-1.066, 3.725, -2.309); force (3.323, 3.422, 1.201)
H21: at (-3.362, 4.290, -2.756); force (-2.028, 7.488, -0.324)
H22: at (-4.021, 2.634, -2.310); force (2.145, 1.654, -0.644)
H23: at (1.948, -0.065, 3.003); force (-0.100, -2.336, -0.661)
H24: at (2.396, -2.253, 4.031); force (1.251, -0.550, 3.717)

CC(=O)NC(=N)CC1CC1

Energy above the relaxed shape: 1.996 eV

C1: at (0.244, -2.826, -2.650); force (5.958, 0.617, -4.021)
C2: at (0.292, -1.583, -2.010); force (-1.944, 5.130, 6.202)
O3: at (0.604, -0.440, -2.349); force (-0.114, -2.820, -0.581)
N4: at (-0.242, -1.732, -0.559); force (2.519, 3.168, -6.204)
C5: at (-0.394, -0.782, 0.381); force (-0.250, 1.958, 0.362)
N6: at (-0.743, -1.220, 1.512); force (-0.443, 0.936, 2.560)
C7: at (-0.210, 0.726, 0.024); force (-2.213, -1.766, 1.712)
C8: at (-0.537, 1.604, 1.229); force (-1.615, 0.632, -1.653)
C9: at (0.143, 2.969, 1.169); force (-2.104, 1.534, 2.992)
C10: at (0.476, 1.942, 2.249); force (-0.771, 0.053, -0.515)
H11: at (1.392, -3.146, -2.654); force (-2.147, 0.308, 0.028)
H12: at (0.096, -2.609, -3.695); force (-0.410, -0.361, -0.467)
H13: at (-0.273, -3.594, -2.298); force (-2.475, -2.780, 1.709)
H14: at (-0.436, -2.617, -0.345); force (-1.009, -4.008, 1.555)
H15: at (-0.852, -0.432, 2.216); force (0.157, -1.265, -1.287)
H16: at (-0.812, 0.948, -0.854); force (-0.124, 0.157, 0.105)
H17: at (0.770, 0.822, -0.262); force (2.423, 0.567, -0.682)
H18: at (-1.617, 1.584, 1.559); force (1.331, 0.131, -0.508)
H19: at (0.889, 3.213, 0.451); force (0.210, -0.067, -0.533)
H20: at (-0.462, 3.889, 1.621); force (1.412, -2.064, -1.346)
H21: at (1.333, 1.350, 2.147); force (1.390, -0.369, 0.165)
H22: at (0.069, 2.054, 3.231); force (0.220, 0.306, 0.409)

C=C/C=C(/C(=O)S(C)(=O)=O)C(F)(F)F

Energy above the relaxed shape: 0.502 eV

C1: at (-0.448, -3.479, 0.658); force (0.692, -3.585, 1.130)
C2: at (-1.182, -2.460, 0.353); force (0.343, 4.352, -0.782)
C3: at (-0.487, -1.132, 0.169); force (0.925, -2.248, 0.577)
C4: at (-0.889, 0.086, -0.150); force (-2.904, 0.738, -0.031)
C5: at (-0.009, 1.223, -0.250); force (0.197, 1.798, -0.718)
O6: at (-0.334, 2.367, -0.551); force (0.392, -1.522, 0.509)
S7: at (1.782, 0.926, 0.015); force (0.301, 0.821, 0.247)
C8: at (2.431, 2.530, -0.223); force (1.163, 0.105, 1.337)
O9: at (1.981, 0.584, 1.388); force (-0.072, -0.443, 0.362)
O10: at (2.278, 0.098, -1.034); force (0.001, -0.582, -0.328)
C11: at (-2.379, 0.432, -0.380); force (1.442, 2.939, 0.054)
F12: at (-2.523, 0.980, -1.609); force (-0.126, -0.450, 0.531)
F13: at (-3.169, -0.582, -0.285); force (-0.936, -0.846, 0.233)
F14: at (-2.800, 1.425, 0.513); force (0.508, -1.696, -1.029)
H15: at (-0.949, -4.463, 0.825); force (0.627, 0.873, -0.181)
H16: at (0.628, -3.452, 0.838); force (-0.341, 0.190, -0.256)
H17: at (-2.228, -2.439, 0.250); force (-0.945, -0.533, -0.109)
H18: at (0.586, -1.209, 0.337); force (-0.117, -0.211, -0.023)
H19: at (3.544, 2.391, -0.056); force (-1.327, 0.198, -0.248)
H20: at (2.209, 2.841, -1.209); force (-0.062, 0.405, -0.915)
H21: at (2.006, 3.215, 0.526); force (0.241, -0.302, -0.357)